Reaction energies (calculated, gas phase, 298.15 K, ±0.04 eV)

reaction	type	ΔH (eV)	ΔG (eV)
CC(=O)COC(=O)c1cccc(C(C)=O)c1 + methanol (CO) ⇌ COC(C)(O)COC(=O)c1cccc(C(C)=O)c1	addition of methanol to the carbonyl group	-0.496	0.122
CC(=O)COC(=O)c1cccc(C(C)C)c1 + chlorine (ClCl) ⇌ CC(=O)C(Cl)OC(=O)c1cccc(C(C)C)c1 + hydrogen chloride (Cl)	chlorination of a saturated carbon	-1.186	-1.176
CC(=O)COC(=O)c1cccc(C(F)(F)F)c1 + chlorine (ClCl) ⇌ O=C(CCl)COC(=O)c1cccc(C(F)(F)F)c1 + hydrogen chloride (Cl)	chlorination of a saturated carbon	-1.066	-1.020
CC(=O)COC(=O)c1cccc(C(N)=O)c1 + chlorine (ClCl) ⇌ CC(=O)COC(=O)c1cc(Cl)cc(C(N)=O)c1 + hydrogen chloride (Cl)	chlorination of the aromatic ring	-1.231	-1.203